Conformers (computed, isolated molecules, atoms numbered as in the SMILES, hydrogens last, ±0.1 kcal/mol)

COc1ccc(COCOC[Si](C)(C)C)cc1

| conformer | shape | ΔE (kcal/mol) |
| --- | --- | --- |
| 1 | C1-O2-C3-C4 0°; C5-C6-C7-O8 -108°; C6-C7-O8-C9 56°; C7-O8-C9-O10 60°; O8-C9-O10-C11 -172° | 0.00 |
| 2 | C1-O2-C3-C4 -179°; C5-C6-C7-O8 -38°; C6-C7-O8-C9 178°; C7-O8-C9-O10 72°; O8-C9-O10-C11 81° | 0.23 |
| 3 | C1-O2-C3-C4 -1°; C5-C6-C7-O8 69°; C6-C7-O8-C9 60°; C7-O8-C9-O10 59°; O8-C9-O10-C11 68° | 0.34 |
| 4 | C1-O2-C3-C4 1°; C5-C6-C7-O8 -115°; C6-C7-O8-C9 89°; C7-O8-C9-O10 -60°; O8-C9-O10-C11 -65° | 0.45 |
| 5 | C1-O2-C3-C4 179°; C5-C6-C7-O8 -134°; C6-C7-O8-C9 70°; C7-O8-C9-O10 -176°; O8-C9-O10-C11 69° | 1.60 |

COc1ccc(COCOCc2ccco2)cc1

| conformer | shape | ΔE (kcal/mol) |
| --- | --- | --- |
| 1 | C1-O2-C3-C4 2°; C5-C6-C7-O8 72°; C6-C7-O8-C9 92°; C7-O8-C9-O10 -65°; O8-C9-O10-C11 -64° | 0.00 |
| 2 | C1-O2-C3-C4 -2°; C5-C6-C7-O8 54°; C6-C7-O8-C9 81°; C7-O8-C9-O10 -69°; O8-C9-O10-C11 -67° | 0.26 |
| 3 | C1-O2-C3-C4 1°; C5-C6-C7-O8 131°; C6-C7-O8-C9 180°; C7-O8-C9-O10 67°; O8-C9-O10-C11 63° | 0.39 |
| 4 | C1-O2-C3-C4 -180°; C5-C6-C7-O8 -68°; C6-C7-O8-C9 -59°; C7-O8-C9-O10 -59°; O8-C9-O10-C11 -65° | 0.43 |
| 5 | C1-O2-C3-C4 -178°; C5-C6-C7-O8 114°; C6-C7-O8-C9 -62°; C7-O8-C9-O10 -63°; O8-C9-O10-C11 -63° | 0.67 |